Bond dissociation enthalpy by substituent (calculated, gas phase, 298.15 K, machine-learned potential, ±0.03 eV):

substituent	molecule	product	bond dissociation enthalpy (eV)
isopropyl	CC(C)c1cccc(S(=O)(=O)NCS(C)(=O)=O)c1	CC(C)c1[c]ccc(S(=O)(=O)NCS(C)(=O)=O)c1 + [H]	4.878
acetyl	CC(=O)c1cccc(S(=O)(=O)NCS(C)(=O)=O)c1	CC(=O)c1[c]ccc(S(=O)(=O)NCS(C)(=O)=O)c1 + [H]	4.891
aminomethyl	CS(=O)(=O)CNS(=O)(=O)c1cccc(CN)c1	CS(=O)(=O)CNS(=O)(=O)c1cc[c]c(CN)c1 + [H]	4.902
amino	CS(=O)(=O)CNS(=O)(=O)c1cccc(N)c1	CS(=O)(=O)CNS(=O)(=O)c1cc[c]c(N)c1 + [H]	4.931
formyl	CS(=O)(=O)CNS(=O)(=O)c1cccc(C=O)c1	CS(=O)(=O)CNS(=O)(=O)c1cc[c]c(C=O)c1 + [H]	4.940
hydroxy	CS(=O)(=O)CNS(=O)(=O)c1cccc(O)c1	CS(=O)(=O)CNS(=O)(=O)c1cc[c]c(O)c1 + [H]	4.945
ethynyl	C#Cc1cccc(S(=O)(=O)NCS(C)(=O)=O)c1	C#Cc1[c]ccc(S(=O)(=O)NCS(C)(=O)=O)c1 + [H]	4.966
carbamoyl	CS(=O)(=O)CNS(=O)(=O)c1cccc(C(N)=O)c1	CS(=O)(=O)CNS(=O)(=O)c1cc[c]c(C(N)=O)c1 + [H]	5.006

substituent	molecule	product	bond dissociation enthalpy (eV)
methoxy	COCNC(=O)OCC(C)(C)C	COC[NH] + CC(C)(C)CO[C]=O	4.366
H	CNC(=O)OCC(C)(C)C	C[NH] + CC(C)(C)CO[C]=O	4.376
cyano	CC(C)(C)COC(=O)NCC#N	CC(C)(C)CO[C]=O + N#CC[NH]	4.387
carboxy	CC(C)(C)COC(=O)NCC(=O)O	CC(C)(C)CO[C]=O + [NH]CC(=O)O	4.389
ethyl	CCCNC(=O)OCC(C)(C)C	CCC[NH] + CC(C)(C)CO[C]=O	4.394
vinyl	C=CCNC(=O)OCC(C)(C)C	C=CC[NH] + CC(C)(C)CO[C]=O	4.400
phenyl	CC(C)(C)COC(=O)NCc1ccccc1	CC(C)(C)CO[C]=O + [NH]Cc1ccccc1	4.407
acetyl	CC(=O)CNC(=O)OCC(C)(C)C	CC(=O)C[NH] + CC(C)(C)CO[C]=O	4.417

substituent	molecule	product	bond dissociation enthalpy (eV)
dihydroxyboryl	O=C(O)C(Cc1ccc(Cl)cc1)B(O)O	O=C(O)C([CH]c1ccc(Cl)cc1)B(O)O + [H]	3.805
methylthio	CSC(Cc1ccc(Cl)cc1)C(=O)O	CSC([CH]c1ccc(Cl)cc1)C(=O)O + [H]	3.811
H	O=C(O)CCc1ccc(Cl)cc1	O=C(O)C[CH]c1ccc(Cl)cc1 + [H]	3.830
difluoromethyl	O=C(O)C(Cc1ccc(Cl)cc1)C(F)F	O=C(O)C([CH]c1ccc(Cl)cc1)C(F)F + [H]	3.880
acetoxy	CC(=O)OC(Cc1ccc(Cl)cc1)C(=O)O	CC(=O)OC([CH]c1ccc(Cl)cc1)C(=O)O + [H]	3.897
vinyl	C=CC(Cc1ccc(Cl)cc1)C(=O)O	C=CC([CH]c1ccc(Cl)cc1)C(=O)O + [H]	3.925
amino	NC(Cc1ccc(Cl)cc1)C(=O)O	NC([CH]c1ccc(Cl)cc1)C(=O)O + [H]	3.940